Geometry (calculated, gas phase, Å, at the energy minimum)

18
C5H8N2O3
C -0.281 -0.347 -1.246
H -0.622 -0.040 -2.233
O -1.516 -1.263 0.587
H -1.386 -2.610 -2.269
N -0.021 0.818 -0.434
N 2.373 1.967 1.808
O 3.034 0.976 2.079
H 1.188 -0.323 0.823
C 0.915 1.755 1.545
H -2.783 -1.556 -2.124
C 0.708 0.627 0.585
H 0.481 1.514 2.514
H -2.606 -2.923 -1.001
H 0.611 -0.972 -1.383
O 2.796 3.108 1.750
C -1.330 -1.258 -0.605
C -2.072 -2.156 -1.554
H 0.512 2.683 1.158
SMILES: CC(=O)C/N=C/C[N+](=O)[O-]

18
C5H8N2O3
C 1.085 -1.284 0.451
C -0.248 1.533 -0.314
C 0.425 -1.384 -0.901
C -1.149 0.320 -0.519
O 0.956 1.443 -0.377
H -1.743 2.664 0.729
N 1.258 -2.665 0.997
N -0.554 -0.709 -1.340
H 2.082 -0.867 0.342
H 0.854 -2.134 -1.560
H -1.410 -0.038 0.485
H -0.243 3.560 0.354
H -1.429 3.190 -0.917
O 0.592 -2.974 1.972
H 0.513 -0.727 1.182
C -0.954 2.823 -0.006
O 2.040 -3.394 0.408
H -2.078 0.644 -0.985
SMILES: CC(=O)C/N=C\C[N+](=O)[O-]

19
C6H9N3O
H -2.290 2.740 0.063
H 1.373 -3.334 1.747
N 0.295 -1.052 -0.075
N -0.271 4.121 2.024
H 0.137 -0.740 -2.136
H -0.095 -3.987 1.034
C -0.685 3.529 1.122
H -0.974 3.367 -0.943
H -0.197 -0.613 0.684
H 1.624 -0.170 -1.430
N -0.670 1.446 -0.061
H -0.165 -2.479 1.969
C 0.550 -0.261 -1.244
C 0.731 -2.334 -0.008
C 0.431 -3.066 1.275
C -0.036 1.103 -1.103
H 0.117 1.785 -1.946
C -1.206 2.797 -0.038
O 1.333 -2.852 -0.934
SMILES: CC(=O)NC/C=N/CC#N

27
C8H16N2O
C 0.842 0.595 -1.076
C 1.693 -0.448 0.824
H 0.333 2.265 -2.288
H 0.300 -1.398 2.117
H -4.350 2.461 -0.946
H 2.506 -0.724 0.138
C -0.156 1.387 -1.857
H 1.747 -3.347 2.691
H 1.716 0.239 -1.631
N 0.681 0.349 0.156
H -1.209 1.490 -0.055
H 0.055 -3.502 0.798
C -2.309 2.457 -1.524
H -3.449 3.885 -0.448
C 1.091 -1.712 1.432
H 2.119 0.162 1.623
H -0.301 -2.086 -0.192
C -3.400 2.803 -0.543
N -1.257 1.771 -1.019
O -2.363 2.780 -2.700
C 0.484 -2.603 0.358
H 2.967 -2.780 1.554
H -0.505 0.795 -2.707
H 1.251 -2.913 -0.356
H -3.243 2.364 0.440
C 2.162 -2.458 2.217
H 2.597 -1.831 2.995
SMILES: CC(=O)NC/C=N/CC(C)C

21
C6H9F3N2O
C -2.371 0.815 -1.013
C -2.988 -0.455 -1.553
C 0.405 0.596 1.458
H 1.011 -0.260 -0.357
C 2.586 -0.345 0.991
H -1.674 1.331 1.373
H 0.810 1.542 1.829
F -4.179 -0.187 -2.101
H -3.082 1.246 -0.302
O 2.964 -0.076 2.119
N 1.334 -0.044 0.571
H 4.376 -0.439 -0.143
C 3.473 -1.030 -0.018
N -1.078 0.528 -0.440
F -2.233 -1.029 -2.487
F -3.184 -1.353 -0.583
H -2.253 1.492 -1.858
H 3.762 -2.000 0.380
C -0.895 0.852 0.771
H 2.992 -1.167 -0.983
H 0.225 -0.016 2.346
SMILES: CC(=O)NC/C=N/CC(F)(F)F